Conformers (calculated, gas phase, atoms numbered as in the SMILES, hydrogens last, machine-learned potential, ±0.4 kJ/mol):

CP(C)c1nsc(CO/C=C/c2nnsn2)n1

| conformer | shape | energy above the lowest (kJ/mol) |
| --- | --- | --- |
| 1 | C1-P2-C4-N5 -129°; S6-C7-C8-O9 0°; C7-C8-O9-C10 179°; C8-O9-C10-C11 0°; C10-C11-C12-N13 -1° | 0.00 |
| 2 | C1-P2-C4-N5 -21°; S6-C7-C8-O9 38°; C7-C8-O9-C10 72°; C8-O9-C10-C11 -1°; C10-C11-C12-N13 -2° | 0.10 |
| 3 | C1-P2-C4-N5 -26°; S6-C7-C8-O9 40°; C7-C8-O9-C10 71°; C8-O9-C10-C11 0°; C10-C11-C12-N13 -1° | 0.11 |
| 4 | C1-P2-C4-N5 124°; S6-C7-C8-O9 32°; C7-C8-O9-C10 74°; C8-O9-C10-C11 -2°; C10-C11-C12-N13 -1° | 1.32 |
| 5 | C1-P2-C4-N5 -22°; S6-C7-C8-O9 47°; C7-C8-O9-C10 72°; C8-O9-C10-C11 -2°; C10-C11-C12-N13 176° | 1.40 |

Nc1c([N+](=O)[O-])nnc(S(N)(=O)=O)c1CCC(F)F

| conformer | shape | energy above the lowest (kJ/mol) |
| --- | --- | --- |
| 1 | H20-N1-C2-C3 -164°; C2-C3-N4-O5 -158°; N8-C9-S10-N11 1°; C9-S10-N11-H22 -64°; C9-C14-C15-C16 86°; hydrogen bond N1-H···O6 1.92 Å | 0.00 |
| 2 | H20-N1-C2-C3 159°; C2-C3-N4-O5 -158°; N8-C9-S10-N11 -3°; C9-S10-N11-H22 63°; C9-C14-C15-C16 -88°; hydrogen bond N1-H···O6 1.92 Å | 0.08 |
| 3 | H20-N1-C2-C3 -176°; C2-C3-N4-O5 -18°; N8-C9-S10-N11 8°; C9-S10-N11-H22 -61°; C9-C14-C15-C16 102°; hydrogen bond N1-H···O5 1.93 Å | 1.03 |
| 4 | H20-N1-C2-C3 -14°; C2-C3-N4-O5 27°; N8-C9-S10-N11 -1°; C9-S10-N11-H22 -66°; C9-C14-C15-C16 89°; hydrogen bond N1-H···O5 1.94 Å | 2.51 |

C[Si](C)(C)c1cccc(S(C)(=O)=O)c1C#Cc1cc(CS)no1

| conformer | shape | energy above the lowest (kJ/mol) |
| --- | --- | --- |
| 1 | C1-Si2-C5-C6 1°; C8-C9-S10-C11 112°; C18-C19-C20-S21 65°; C19-C20-S21-H42 61° | 0.00 |
| 2 | C1-Si2-C5-C6 119°; C8-C9-S10-C11 114°; C18-C19-C20-S21 -59°; C19-C20-S21-H42 -61° | 3.45 |
| 3 | C1-Si2-C5-C6 120°; C8-C9-S10-C11 114°; C18-C19-C20-S21 -58°; C19-C20-S21-H42 -61° | 3.93 |
| 4 | C1-Si2-C5-C6 1°; C8-C9-S10-C11 114°; C18-C19-C20-S21 58°; C19-C20-S21-H42 60° | 4.72 |

CP(C)[C@@H]1CN[C@@](C[C@@H]2OC[C@@H]3SCCC[C@@H]3S2)([Si](C)(C)C)[C@@H]1Cl

| conformer | shape | energy above the lowest (kJ/mol) |
| --- | --- | --- |
| 1 | C1-P2-C4-C5 180°; N6-C7-C8-C9 68°; C7-C8-C9-O10 -67°; N6-C7-Si19-C20 70°; hydrogen bond N6-H···O10 2.14 Å | 0.00 |
| 2 | C1-P2-C4-C5 -180°; N6-C7-C8-C9 169°; C7-C8-C9-O10 -178°; N6-C7-Si19-C20 -79° | 8.00 |
| 3 | C1-P2-C4-C5 -80°; N6-C7-C8-C9 178°; C7-C8-C9-O10 -79°; N6-C7-Si19-C20 168° | 9.58 |
| 4 | C1-P2-C4-C5 29°; N6-C7-C8-C9 50°; C7-C8-C9-O10 -109°; N6-C7-Si19-C20 -177° | 14.36 |
| 5 | C1-P2-C4-C5 -158°; N6-C7-C8-C9 47°; C7-C8-C9-O10 -109°; N6-C7-Si19-C20 -173° | 15.06 |

CP(C)[C@@H]1CN[C@@](C[C@@H]2OC[C@H]3SCCC[C@H]3S2)([Si](C)(C)C)[C@H]1Cl

| conformer | shape | energy above the lowest (kJ/mol) |
| --- | --- | --- |
| 1 | C1-P2-C4-C5 -165°; N6-C7-C8-C9 -36°; C7-C8-C9-O10 -66°; N6-C7-Si19-C20 -48°; C8 on C9 equatorial; S13 on C12 equatorial; C16 on C17 axial; C11 on C12 axial; S18 on C17 equatorial | 0.00 |
| 2 | C1-P2-C4-C5 173°; N6-C7-C8-C9 179°; C7-C8-C9-O10 -86°; N6-C7-Si19-C20 45°; C8 on C9 equatorial; S13 on C12 equatorial; C16 on C17 axial; C11 on C12 axial; S18 on C17 equatorial | 3.27 |
| 3 | C1-P2-C4-C5 51°; N6-C7-C8-C9 -172°; C7-C8-C9-O10 -118°; N6-C7-Si19-C20 56°; C8 on C9 equatorial; S13 on C12 equatorial; C16 on C17 axial; C11 on C12 axial; S18 on C17 equatorial | 6.26 |
| 4 | C1-P2-C4-C5 168°; N6-C7-C8-C9 65°; C7-C8-C9-O10 63°; N6-C7-Si19-C20 -37°; C8 on C9 equatorial; S13 on C12 equatorial; C16 on C17 axial; C11 on C12 axial; S18 on C17 equatorial | 11.69 |
| 5 | C1-P2-C4-C5 172°; N6-C7-C8-C9 -68°; C7-C8-C9-O10 180°; N6-C7-Si19-C20 79°; C8 on C9 equatorial; S13 on C12 equatorial; C16 on C17 axial; C11 on C12 axial; S18 on C17 equatorial | 11.92 |

CP(C)[C@@H]1CN[C@@](C[C@H]2OC[C@@H]3SCCC[C@@H]3S2)([Si](C)(C)C)[C@H]1Cl

| conformer | shape | energy above the lowest (kJ/mol) |
| --- | --- | --- |
| 1 | C1-P2-C4-C5 -42°; N6-C7-C8-C9 -54°; C7-C8-C9-O10 130°; N6-C7-Si19-C20 -170°; C8 on C9 equatorial; S13 on C12 equatorial; C16 on C17 axial; C11 on C12 axial; S18 on C17 equatorial | 0.00 |
| 2 | C1-P2-C4-C5 -62°; N6-C7-C8-C9 -166°; C7-C8-C9-O10 93°; N6-C7-Si19-C20 -168° | 9.22 |
| 3 | C1-P2-C4-C5 -60°; N6-C7-C8-C9 -166°; C7-C8-C9-O10 92°; N6-C7-Si19-C20 -50° | 12.17 |
| 4 | C1-P2-C4-C5 -72°; N6-C7-C8-C9 73°; C7-C8-C9-O10 166°; N6-C7-Si19-C20 -158° | 14.22 |
| 5 | C1-P2-C4-C5 -73°; N6-C7-C8-C9 54°; C7-C8-C9-O10 68°; N6-C7-Si19-C20 83° | 14.25 |